## Reaction enthalpies from bond strengths (calculated, gas phase, 298.15 K, bond dissociation enthalpies in kJ/mol, machine-learned potential, ±2 kJ/mol)

COC(=O)C1CCCC1O + [H][H] (hydrogen) → COC=O (methyl formate) + OC1CCCC1 (hydroxycyclopentane)
Broken: C-C in COC(=O)C1CCCC1O 389.0, H-H in [H][H] (hydrogen) 435.4
Formed: C-H in COC=O (methyl formate) 415.9, C-H in OC1CCCC1 (hydroxycyclopentane) 406.0
ΔH = 824.4 - 821.9 = 2.5 kJ/mol